Car cut from different solids and heated, 1.5 ps at each temperature, computed:

cut from: calcium oxide, lithium fluoride, potassium bromide, zinc oxide, zinc oxide, germanium, germanium, gallium nitride, magnesium oxide, silicon, silicon, table salt, germanium, zinc oxide, silicon, copper chloride, zinc sulfide, table salt, lithium fluoride, zinc sulfide, copper, lithium fluoride, table salt, diamond, table salt, table salt, germanium, magnesium oxide, silver chloride, potassium bromide, silicon, silicon, gold, zinc oxide, zinc sulfide, copper chloride
atoms: Ca22O22, Li21F21, K19Br19, Zn13O13, Zn17O17, Ge64H68, Ge67H72, Ga12N12, Mg25O25, H80Si75, H68Si60, Na32Cl32, Ge55H60, Zn14O14, H50Si38, Cu14Cl14, Zn15S15, Na31Cl31, Li28F28, Zn20S20, Cu64, Li22F22, Na24Cl24, C29H36, Na31Cl31, Na34Cl34, Ge52H72, Mg24O24, Ag29Cl29, K29Br29, H50Si44, H64Si57, Au64, Zn18O18, Zn20S20, Cu19Cl19
300 K: bends but holds, bends but holds, loses its shape without heat, bends but holds, bends but holds, holds its shape, holds its shape, loses its shape without heat, loses its shape without heat, holds its shape, holds its shape, loses its shape without heat, holds its shape, bends but holds, holds its shape, loses its shape without heat, loses its shape without heat, loses its shape without heat, loses its shape without heat, loses its shape without heat, loses its shape without heat, loses its shape without heat, bends but holds, bends but holds, bends but holds, bends but holds, holds its shape, bends but holds, loses its shape without heat, loses its shape without heat, holds its shape, holds its shape, loses its shape without heat, bends but holds, loses its shape without heat, loses its shape without heat
700 K: bends but holds, rearranges, loses its shape without heat, bends but holds, bends but holds, holds its shape, holds its shape, loses its shape without heat, loses its shape without heat, bends but holds, holds its shape, loses its shape without heat, holds its shape, bends but holds, holds its shape, loses its shape without heat, loses its shape without heat, loses its shape without heat, loses its shape without heat, loses its shape without heat, loses its shape without heat, loses its shape without heat, bends but holds, bends but holds, bends but holds, bends but holds, holds its shape, bends but holds, loses its shape without heat, loses its shape without heat, holds its shape, holds its shape, loses its shape without heat, bends but holds, loses its shape without heat, loses its shape without heat
1100 K: bends but holds, loses its order, loses its shape without heat, rearranges, rearranges, holds its shape, holds its shape, loses its shape without heat, loses its shape without heat, holds its shape, holds its shape, loses its shape without heat, holds its shape, rearranges, holds its shape, loses its shape without heat, loses its shape without heat, loses its shape without heat, loses its shape without heat, loses its shape without heat, loses its shape without heat, loses its shape without heat, loses its order and draws into a ball, bends but holds, rearranges, rearranges, holds its shape, bends but holds, loses its shape without heat, loses its shape without heat, holds its shape, holds its shape, loses its shape without heat, bends but holds, loses its shape without heat, loses its shape without heat
1600 K: bends but holds, loses its order and draws into a ball, loses its shape without heat, rearranges, loses a piece, holds its shape, holds its shape, loses its shape without heat, loses its shape without heat, holds its shape, holds its shape, loses its shape without heat, holds its shape, loses its order, holds its shape, loses its shape without heat, loses its shape without heat, loses its shape without heat, loses its shape without heat, loses its shape without heat, loses its shape without heat, loses its shape without heat, loses its order, bends but holds, loses its order, loses its order and draws into a ball, holds its shape, bends but holds, loses its shape without heat, loses its shape without heat, holds its shape, holds its shape, loses its shape without heat, rearranges, loses its shape without heat, loses its shape without heat
2200 K: bends but holds, loses its order, loses its shape without heat, rearranges, loses its order and sheds a piece, loses a piece, bends but holds, loses its shape without heat, loses its shape without heat, holds its shape, holds its shape, loses its shape without heat, breaks up, loses its order, holds its shape, loses its shape without heat, loses its shape without heat, loses its shape without heat, loses its shape without heat, loses its shape without heat, loses its shape without heat, loses its shape without heat, loses its order, holds its shape, loses its order, loses its order and draws into a ball, loses a piece, rearranges, loses its shape without heat, loses its shape without heat, holds its shape, holds its shape, loses its shape without heat, loses its order, loses its shape without heat, loses its shape without heat

Castle cut from silicon, H92Si68, heated, 1.5 ps at each temperature:

| temperature (K) | bonds left from before heating | pieces | outcome |
| --- | --- | --- | --- |
| 300 | 100% | 1 | holds its shape |
| 700 | 100% | 1 | holds its shape |
| 1100 | 100% | 1 | holds its shape |
| 1600 | 100% | 1 | holds its shape |
| 2200 | 100% | 1 | holds its shape |

Cup cut from silicon carbide, C33H80Si34, heated, 1.5 ps at each temperature:

| temperature (K) | bonds left from before heating | pieces | outcome |
| --- | --- | --- | --- |
| 300 | 100% | 1 | holds its shape |
| 700 | 100% | 1 | holds its shape |
| 1100 | 100% | 1 | holds its shape |
| 1600 | 100% | 1 | holds its shape |
| 2200 | 99% | 1 | holds its shape |

Pretzel cut from silver, Ag68:

Root-mean-square spreads of the atoms along three axes (Å): as cut 7.9 × 4.8 × 1.0, relaxed 3.5 × 3.0 × 2.2

Energy released: 40.2 eV, error not measured